## Computed conformers (gas phase, atoms numbered as in the SMILES, hydrogens last, from a machine-learned potential, ±0.1 kcal/mol)

### CC(=O)c1cc(C=O)n[nH]1

conformer,shape,energy above the lowest (kcal/mol)
1,C1-C2-C4-C5 0°; C5-C6-C7-O8 0°,0.00
2,C1-C2-C4-C5 0°; C5-C6-C7-O8 -179°,3.89
3,C1-C2-C4-C5 -180°; C5-C6-C7-O8 0°,4.06
4,C1-C2-C4-C5 180°; C5-C6-C7-O8 180°,7.16

### CC(=O)c1cc(Cc2ccccc2)n[nH]1

conformer,shape,energy above the lowest (kcal/mol)
1,C1-C2-C4-C5 1°; C5-C6-C7-C8 66°; C6-C7-C8-C9 -123°,0.00
2,C1-C2-C4-C5 -1°; C5-C6-C7-C8 -63°; C6-C7-C8-C9 107°,0.07
3,C1-C2-C4-C5 0°; C5-C6-C7-C8 -91°; C6-C7-C8-C9 -167°,1.11
4,C1-C2-C4-C5 -179°; C5-C6-C7-C8 63°; C6-C7-C8-C9 74°,3.55

### CC(=O)c1cc(N(C)C)[nH]n1

conformer,shape,energy above the lowest (kcal/mol)
1,C1-C2-C4-C5 180°; C5-C6-N7-C8 150°,0.00
2,C1-C2-C4-C5 -1°; C5-C6-N7-C8 -19°,4.50

### CC(=O)c1cc(O)n[nH]1

conformer,shape,energy above the lowest (kcal/mol)
1,C1-C2-C4-C5 0°; C5-C6-O7-H14 180°,0.00
2,C1-C2-C4-C5 0°; C5-C6-O7-H14 1°,3.36
3,C1-C2-C4-C5 -180°; C5-C6-O7-H14 180°,3.38
4,C1-C2-C4-C5 -180°; C5-C6-O7-H14 -1°,6.06

### CC(C)(C)c1cc(C(=O)O)[nH]n1

conformer,shape,energy above the lowest (kcal/mol)
1,C1-C2-C5-C6 -120°; C6-C7-C8-O9 180°; C7-C8-O10-H23 180°,0.00
2,C1-C2-C5-C6 -59°; C6-C7-C8-O9 180°; C7-C8-O10-H23 180°,0.23
3,C1-C2-C5-C6 1°; C6-C7-C8-O9 0°; C7-C8-O10-H23 -180°,0.92
4,C1-C2-C5-C6 -121°; C6-C7-C8-O9 -180°; C7-C8-O10-H23 0°,4.47

### CC(C)(C)c1cc(C(N)=O)[nH]n1

conformer,shape,energy above the lowest (kcal/mol)
1,C1-C2-C5-C6 0°; C6-C7-C8-N9 0°; C7-C8-N9-H23 177°,0.00
2,C1-C2-C5-C6 180°; C6-C7-C8-N9 0°; C7-C8-N9-H23 -2°,0.24
3,C1-C2-C5-C6 2°; C6-C7-C8-N9 160°; C7-C8-N9-H23 -33°,4.08